# Calculated conformers (gas phase, atoms numbered as in the SMILES, hydrogens last, machine-learned potential, ±0.1 kcal/mol)

## C/C(=C/CN)N(C)C

conformer  shape                                                   energy above the lowest (kcal/mol)
1          C2-C3-C4-N5 -129°; C3-C4-N5-H15 -61°; C1-C2-N6-C7 -30°  0.00
2          C2-C3-C4-N5 101°; C3-C4-N5-H15 57°; C1-C2-N6-C7 -27°    0.24
3          C2-C3-C4-N5 -114°; C3-C4-N5-H15 56°; C1-C2-N6-C7 -92°   0.66
4          C2-C3-C4-N5 -64°; C3-C4-N5-H15 -58°; C1-C2-N6-C7 88°    0.70
5          C2-C3-C4-N5 68°; C3-C4-N5-H15 179°; C1-C2-N6-C7 44°     1.28

## CS(=O)(=O)[C@@]1(S(=O)(=O)c2ccccc2)CC[C@@H]2CCCC[C@@]2(Br)N1

conformer  shape                                                energy above the lowest (kcal/mol)
1          C1-S2-C5-S6 -20°; S2-C5-S6-O7 72°; C5-S6-C9-C10 88°  0.00
2          C1-S2-C5-S6 -17°; S2-C5-S6-O7 71°; C5-S6-C9-C10 87°  0.01
3          C1-S2-C5-S6 -67°; S2-C5-S6-O7 33°; C5-S6-C9-C10 94°  1.22
4          C1-S2-C5-S6 -42°; S2-C5-S6-O7 75°; C5-S6-C9-C10 96°  2.51